Heats of reaction, calculated (gas phase, 298.15 K, machine-learned potential, ±0.6 kcal/mol)

reaction	reaction enthalpy (kcal/mol)
C#CCC=CC(=O)CC1CC1 + hydrogen ([H][H]) = C#CCCCC(=O)CC1CC1	-28.9
C#CCC=CC(=O)CC1CC1 + hydrogen ([H][H]) = C#CCC=CC(=O)CCCC	-36.3
C#CCSSCCOC + methane (C) = propyne (C#CC) + COCCSSC	1.0
C#CCSSCCOC + chlorine (ClCl) = C#CC(Cl)SSCCOC + hydrogen chloride (Cl)	-25.6
C=NCOC(F)(F)F + hydrogen ([H][H]) = CNCOC(F)(F)F	-27.2
C=NCOC(F)(F)F + chlorine (ClCl) = C=NC(Cl)OC(F)(F)F + hydrogen chloride (Cl)	-26.2